**Geometry of CNc1nnc(C(=O)N/C=N/[C@@H]2CC[C@H]3CC[C@H]3C2)cc1S, C15H21N5OS (computed, gas phase, Å, at the energy minimum)**

Rotational constants (GHz): 0.851, 0.070, 0.067

43
CNc1nnc(C(=O)N/C=N/[C@@H]2CC[C@H]3CC[C@H]3C2)cc1S C15H21N5OS
C 0.49 5.53 2.03
H -1.02 -3.78 -4.06
N 0.36 0.99 0.36
N -0.46 4.69 1.63
H 0.22 -6.30 -2.95
C 0.45 -0.30 -0.14
C 1.45 1.70 0.76
H -1.81 6.95 1.59
H -1.91 -5.25 -0.17
C -1.15 -4.67 -0.69
C -0.40 -2.26 -1.02
H -1.81 6.45 3.27
H -0.55 1.44 0.42
H 0.67 -2.51 -1.07
C -0.69 -3.73 -3.02
H -2.13 -2.89 0.02
H 1.01 -4.93 -1.00
H 3.20 3.54 1.60
C -0.96 -2.35 -2.44
H 1.46 -0.68 -0.19
C -1.11 -3.26 -0.11
H 0.40 -3.88 -3.04
H 4.05 5.54 2.73
H -0.64 -3.27 0.87
H -1.40 8.13 2.84
H 0.73 7.28 3.00
C 1.14 3.09 1.23
C 0.12 -5.54 -0.81
C -1.35 -4.84 -2.22
N -0.60 -0.92 -0.50
C -1.31 7.09 2.54
N -0.13 3.46 1.22
C 2.19 3.91 1.63
H -2.04 -2.15 -2.40
O 2.59 1.28 0.74
C 1.87 5.18 2.04
H 0.33 -6.23 -0.00
H -1.06 -7.00 -1.93
H -2.38 -4.98 -2.55
S 3.04 6.39 2.54
N 0.10 6.78 2.40
H -0.51 -1.57 -3.05
C -0.47 -6.11 -2.12